Bond strengths (computed, isolated molecules, 298.15 K, ±0.02 eV)

OCc1c[nH]cn1:

bond: radicals formed | bond dissociation enthalpy (eV)
C-H: O[CH]c1c[nH]cn1 + hydrogen atom, [H] | 3.614
C-O: hydroxyl radical, [OH] + [CH2]c1c[nH]cn1 | 3.625
N-H: OCC1=C[N]C=N1 + hydrogen atom, [H] | 4.074
O-H: [O]Cc1c[nH]cn1 + hydrogen atom, [H] | 4.578
C-C: [CH2]O + [c]1c[nH]cn1 | 4.604
C-H: OCc1c[nH][c]n1 + hydrogen atom, [H] | 5.072
C-H: OCc1[c][nH]cn1 + hydrogen atom, [H] | 5.238

C=CCC(C)P(C)(C)=O:

C-C: allyl radical, [CH2]C=C + C[CH]P(C)(C)=O | 3.103
C-P: C=CC[CH]C + C[P](C)=O | 3.588
C-H: C=C[CH]C(C)P(C)(C)=O + hydrogen atom, [H] | 3.613
C-P: C=CCC(C)[P](C)=O + methyl radical, [CH3] | 3.726
C-C: C=CC[CH]P(C)(C)=O + methyl radical, [CH3] | 3.778
C-H: C=CC[C](C)P(C)(C)=O + hydrogen atom, [H] | 4.112
C-C: vinyl radical, [CH]=C + [CH2]C(C)P(C)(C)=O | 4.312
C-H: [CH2]C(CC=C)P(C)(C)=O + hydrogen atom, [H] | 4.327
C-H: [CH2]P(C)(=O)C(C)CC=C + hydrogen atom, [H] | 4.458
C-H: C=[C]CC(C)P(C)(C)=O + hydrogen atom, [H] | 4.680
C-H: [CH]=CCC(C)P(C)(C)=O + hydrogen atom, [H] | 4.838

COc1nc(N)c[nH]1:

C-O: methyl radical, [CH3] + Nc1c[nH]c([O])n1 | 2.056
N-H: COC1=NC(N)=C[N]1 + hydrogen atom, [H] | 3.298
N-H: COc1nc([NH])c[nH]1 + hydrogen atom, [H] | 3.600
C-H: [CH2]Oc1nc(N)c[nH]1 + hydrogen atom, [H] | 4.290
C-H: COc1nc(N)[c][nH]1 + hydrogen atom, [H] | 4.689
C-N: COc1n[c]c[nH]1 + amino radical, [NH2] | 4.692
C-O: methoxy radical, C[O] + Nc1c[nH][c]n1 | 4.763

OCCC1C=CCC1:

C-C: [CH2]CO + [CH]1C=CCC1 | 3.187
C-H: OCC[C]1C=CCC1 + hydrogen atom, [H] | 3.555
C-H: OCCC1C=C[CH]C1 + hydrogen atom, [H] | 3.654
C-C: [CH2]O + [CH2]C1C=CCC1 | 3.744
C-O: hydroxyl radical, [OH] + [CH2]CC1C=CCC1 | 4.065
C-H: O[CH]CC1C=CCC1 + hydrogen atom, [H] | 4.066
C-H: OCCC1[CH]CC=C1 + hydrogen atom, [H] | 4.186
C-H: OC[CH]C1C=CCC1 + hydrogen atom, [H] | 4.309
O-H: [O]CCC1C=CCC1 + hydrogen atom, [H] | 4.534
C-H: OCCC1[C]=CCC1 + hydrogen atom, [H] | 4.911
C-H: OCCC1C=[C]CC1 + hydrogen atom, [H] | 4.921